Electron affinities of radicals, calculated (gas phase, 298.15 K, machine-learned potential, ±0.5 kcal/mol)

radical	anion	electron affinity (kcal/mol)
[NH]C=Cc1ccc(F)cc1	[NH-]C=Cc1ccc(F)cc1	39.1